**Reaction energies, computed (gas phase, 298.15 K, machine-learned potential, ±0.6 kcal/mol)**

{"reaction": "Cc1n[nH]c(C)n1 + ClCl ⇌ Cc1nc(CCl)n[nH]1 + Cl", "type": "chlorination of a saturated carbon", "heat_of_reaction_kcal_per_mol": -25.2}
{"reaction": "Cc1n[nH]c(C)n1 + ClCl ⇌ Cc1n[nH]c(CCl)n1 + Cl", "type": "chlorination of a saturated carbon", "heat_of_reaction_kcal_per_mol": -25.7}